Geometry and vibrations (computed, isolated molecules, Å, at the energy minimum)

OCc1ccc(-c2ccc(F)cc2)[nH]1, C11H10FNO

Vibrational wavenumbers, cm⁻¹: 38, 54, 72, 93, 155, 189, 277, 310, 343, 364, 405, 421, 436, 472, 511, 532, 602, 638, 641, 682, 728, 742, 790, 826, 832, 849, 860, 944, 954, 972, 975, 1009, 1032, 1048, 1059, 1091, 1114, 1178, 1198, 1245, 1266, 1268, 1308, 1324, 1332, 1354, 1416, 1420, 1463, 1477, 1512, 1522, 1573, 1627, 1642, 1664, 3042, 3092, 3181, 3195, 3216, 3217, 3243, 3258, 3667, 3829
Zero-point energy: 118.4 kcal/mol
Entropy at 298.15 K (vibrations below 60 cm^-1 counted as 60): 456.9 J/(mol K)
Rotational constants (GHz): 2.013, 0.302, 0.267

24
OCc1ccc(-c2ccc(F)cc2)[nH]1
C 0.06 3.20 -0.88
H -0.98 -3.55 0.84
N 0.81 -1.01 -0.11
C -0.58 -2.59 0.59
C -0.34 -0.36 0.28
H 1.56 -3.24 -2.18
H 1.45 -4.32 -0.09
C -1.36 1.76 1.03
H -2.20 3.67 1.60
H 1.63 -0.57 -0.47
C -1.21 -1.33 0.73
H 0.60 3.78 -1.62
C 0.21 1.83 -0.78
F -0.97 5.16 -0.10
H -2.22 -1.15 1.08
C 1.79 -3.29 -0.25
C -0.49 1.09 0.17
C -1.54 3.14 0.94
C 0.68 -2.36 0.07
H 0.87 1.32 -1.48
C -0.82 3.83 -0.01
H -1.89 1.21 1.79
O 2.30 -3.11 -1.57
H 2.65 -3.12 0.40

OCc1ccc(CF)[nH]1, C6H8FNO

Vibrational wavenumbers, cm⁻¹: 46, 70, 121, 150, 250, 291, 317, 416, 456, 532, 620, 656, 694, 766, 792, 856, 982, 997, 1009, 1023, 1040, 1052, 1074, 1197, 1230, 1254, 1256, 1301, 1312, 1402, 1440, 1464, 1484, 1510, 1524, 1567, 1642, 3010, 3062, 3063, 3128, 3245, 3259, 3669, 3857
Zero-point energy: 85.9 kcal/mol
Entropy at 298.15 K (vibrations below 60 cm^-1 counted as 60): 391.3 J/(mol K)
Rotational constants (GHz): 3.132, 0.974, 0.791

17
OCc1ccc(CF)[nH]1
F -2.46 0.92 -2.08
H 2.86 -2.33 -0.65
H -2.09 2.55 -0.94
C 0.50 -0.58 0.59
C -1.54 1.71 -1.37
C -0.98 1.04 1.06
C -0.10 0.09 1.63
H -0.83 2.08 -2.11
H -1.61 1.74 1.59
C -0.88 0.94 -0.30
C 1.45 -1.72 0.56
H 0.08 -0.10 2.67
H 1.99 -1.76 1.51
H 0.34 -0.33 -1.49
H 0.91 -2.67 0.44
N 0.02 -0.06 -0.58
O 2.34 -1.53 -0.53

OCc1ccc(CO)[nH]1, C6H9NO2

Vibrational wavenumbers, cm⁻¹: 41, 69, 118, 144, 258, 311, 325, 357, 435, 448, 531, 620, 660, 703, 766, 796, 853, 959, 967, 1002, 1018, 1043, 1050, 1072, 1193, 1199, 1215, 1281, 1304, 1348, 1363, 1418, 1425, 1464, 1474, 1511, 1514, 1559, 1637, 3042, 3042, 3094, 3094, 3242, 3256, 3664, 3831, 3831
Zero-point energy: 93.7 kcal/mol
Entropy at 298.15 K (vibrations below 60 cm^-1 counted as 60): 389.8 J/(mol K)
Rotational constants (GHz): 3.212, 0.967, 0.802

18
OCc1ccc(CO)[nH]1
H 1.34 0.65 -2.89
C 0.33 1.82 -1.71
O 0.88 -0.82 2.95
C -0.21 0.72 -0.86
H -0.36 -2.34 2.22
N 0.54 0.14 0.13
C -1.43 -0.86 0.19
H 1.26 -2.20 1.54
C 0.40 -1.63 1.88
H 0.16 -0.26 3.23
H 1.49 0.39 0.34
H -2.23 -1.52 0.47
H 0.61 2.68 -1.11
C -0.18 -0.83 0.77
C -1.44 0.11 -0.85
H -2.26 0.35 -1.51
H -0.44 2.13 -2.41
O 1.53 1.44 -2.39

OCc1ccc(Cc2ccccc2)[nH]1, C12H13NO

Vibrational wavenumbers, cm⁻¹: 15, 24, 41, 72, 124, 191, 219, 286, 322, 341, 370, 410, 443, 478, 532, 584, 623, 630, 643, 702, 716, 742, 782, 788, 829, 850, 861, 925, 941, 965, 989, 1004, 1006, 1012, 1019, 1041, 1050, 1062, 1098, 1172, 1185, 1195, 1198, 1212, 1230, 1272, 1294, 1322, 1342, 1352, 1365, 1422, 1454, 1470, 1484, 1493, 1513, 1532, 1554, 1633, 1636, 1653, 3033, 3039, 3088, 3092, 3169, 3171, 3186, 3196, 3208, 3239, 3254, 3647, 3825
Zero-point energy: 141.3 kcal/mol
Entropy at 298.15 K (vibrations below 60 cm^-1 counted as 60): 466.2 J/(mol K)
Rotational constants (GHz): 1.160, 0.419, 0.355

27
OCc1ccc(Cc2ccccc2)[nH]1
C -1.32 -0.15 -1.18
N 0.22 0.16 1.31
C -0.48 -1.95 -3.15
H -0.15 -2.64 -3.91
C 0.87 2.05 2.26
H -0.73 3.27 1.27
H -1.72 -3.38 -2.15
O 3.04 -0.76 1.81
H 2.81 0.52 3.44
C -0.01 -0.64 -3.15
H -0.06 1.27 -2.17
H 1.42 2.76 2.87
H 1.80 -0.93 3.38
C 1.15 0.71 2.16
H -2.47 -1.79 -0.41
C -1.74 0.81 -0.09
H -2.58 0.38 0.46
H -2.10 1.74 -0.53
C -0.43 0.25 -2.17
C -1.78 -1.47 -1.18
H 3.35 -0.09 1.20
H 0.26 -0.78 0.96
C -1.36 -2.37 -2.16
C 2.22 -0.12 2.78
C -0.25 2.32 1.43
H 0.68 -0.31 -3.92
C -0.63 1.13 0.85

OCc1ccc(F)[nH]1, C5H6FNO

Vibrational wavenumbers, cm⁻¹: 65, 130, 240, 302, 355, 416, 454, 466, 613, 629, 670, 741, 769, 837, 966, 996, 1020, 1037, 1066, 1195, 1212, 1264, 1301, 1355, 1422, 1448, 1503, 1512, 1580, 1656, 3043, 3095, 3252, 3284, 3676, 3828
Zero-point energy: 67.8 kcal/mol
Entropy at 298.15 K (vibrations below 60 cm^-1 counted as 60): 355.5 J/(mol K)
Rotational constants (GHz): 4.632, 1.342, 1.091

14
OCc1ccc(F)[nH]1
C -1.18 -0.54 1.57
H 2.41 0.18 -0.27
C 0.21 -0.44 1.25
H -1.63 -0.95 2.46
H 1.04 -0.76 1.87
H 1.59 1.58 -0.94
N -0.95 0.42 -0.43
H -1.19 0.76 -1.34
H 1.36 -0.98 -2.04
O 1.45 -0.03 -2.12
C 1.51 0.51 -0.80
F -3.13 0.12 0.27
C -1.83 -0.01 0.51
C 0.33 0.15 0.02

OCc1ccc(OC(F)(F)F)[nH]1, C6H6F3NO2

Vibrational wavenumbers, cm⁻¹: 20, 50, 66, 98, 144, 232, 307, 345, 359, 386, 446, 479, 492, 547, 626, 635, 641, 689, 744, 776, 794, 853, 909, 968, 1002, 1031, 1044, 1070, 1197, 1214, 1227, 1255, 1272, 1304, 1311, 1356, 1422, 1459, 1489, 1513, 1560, 1643, 3044, 3098, 3252, 3279, 3668, 3830
Zero-point energy: 78.8 kcal/mol
Entropy at 298.15 K (vibrations below 60 cm^-1 counted as 60): 436.9 J/(mol K)
Rotational constants (GHz): 2.073, 0.503, 0.451

18
OCc1ccc(OC(F)(F)F)[nH]1
H 2.88 -1.57 0.71
O -1.52 1.69 -0.57
C -0.51 0.75 -0.63
O 1.67 -1.22 2.38
C 2.25 -0.79 1.15
C 1.23 -0.38 0.15
C -2.77 1.19 -0.41
H 1.07 -1.94 2.18
H 2.89 0.04 1.42
H -0.54 -0.10 -2.64
H 1.60 -1.51 -1.68
H 0.15 0.99 1.35
C -0.10 -0.05 -1.66
N 0.29 0.57 0.45
F -3.16 0.47 -1.46
F -3.59 2.22 -0.28
F -2.87 0.42 0.67
C 1.01 -0.78 -1.15